Calculated positions (Å) and forces (eV/Å, ±0.009), one bond to hydrogen stretched or pressed. Atoms in the order of the SMILES, hydrogens last

molecule	bond	relaxed length (Å)	length (Å)	force on H, away from its neighbour (eV/Å)	energy above the relaxed shape (eV)
C/C(=C\C#N)P(C)C	C1–H10	1.090	1.417	-4.475	0.993
C=C[C@](O)(Cc1ccc(C#N)cc1)OC	C5–H20	1.089	1.003	3.719	0.149

C/C(=C\C#N)P(C)C

atom	x (Å)	y (Å)	z (Å)	Fx (eV/Å)	Fy (eV/Å)	Fz (eV/Å)
C1	0.349	-0.097	-1.493	1.152	-3.152	0.870
C2	0.247	0.729	-0.247	0.085	-0.379	-0.046
C3	0.771	1.964	-0.154	0.039	0.018	-0.053
C4	1.493	2.582	-1.224	0.025	0.001	-0.005
N5	2.079	3.084	-2.089	-0.008	-0.004	0.003
P6	-0.595	0.107	1.262	-0.006	-0.048	0.010
C7	0.515	-1.302	1.669	0.010	-0.004	0.031
C8	-1.982	-0.834	0.511	-0.014	-0.012	-0.015
H9	-0.633	-0.203	-1.953	0.081	-0.316	0.081
H10	0.817	-1.402	-1.199	-1.472	4.111	-0.981
H11	1.019	0.357	-2.221	0.148	-0.260	0.052
H12	0.660	2.547	0.751	-0.027	0.000	-0.001
H13	1.476	-0.922	2.011	-0.007	-0.005	-0.008
H14	0.063	-1.864	2.486	-0.007	0.006	0.014
H15	0.671	-1.977	0.827	-0.010	0.023	0.029
H16	-2.684	-0.146	0.042	0.002	-0.005	0.005
H17	-1.649	-1.568	-0.223	0.012	0.017	0.006
H18	-2.507	-1.356	1.309	-0.004	0.010	0.008

C=C[C@](O)(Cc1ccc(C#N)cc1)OC

atom	x (Å)	y (Å)	z (Å)	Fx (eV/Å)	Fy (eV/Å)	Fz (eV/Å)
C1	2.152	2.797	1.723	0.043	0.033	0.009
C2	0.921	2.303	1.644	-0.053	-0.032	-0.017
C3	0.554	1.011	0.966	-0.056	-0.065	0.036
O4	1.736	0.368	0.572	-0.001	0.016	-0.016
C5	-0.357	1.295	-0.239	-1.669	-2.303	2.064
C6	-0.682	0.056	-1.022	-0.028	-0.047	0.027
C7	0.080	-0.290	-2.140	-0.013	0.039	0.037
C8	-0.187	-1.450	-2.857	0.018	0.001	-0.027
C9	-1.232	-2.279	-2.456	-0.023	-0.038	-0.007
C10	-1.521	-3.475	-3.194	0.004	0.013	0.007
N11	-1.755	-4.440	-3.791	0.004	0.010	0.008
C12	-2.003	-1.946	-1.338	0.012	0.014	-0.007
C13	-1.723	-0.789	-0.631	-0.013	-0.018	0.007
O14	-0.212	0.191	1.823	0.020	0.004	0.021
C15	0.454	-0.190	3.019	-0.020	-0.006	-0.013
H16	2.338	3.740	2.217	0.002	-0.006	-0.004
H17	2.991	2.268	1.297	0.006	-0.002	-0.001
H18	0.079	2.832	2.073	0.003	0.000	0.003
H19	1.482	-0.404	0.055	-0.003	0.004	0.008
H20	0.118	1.958	-0.822	1.765	2.447	-2.175
H21	-1.269	1.759	0.136	-0.011	-0.053	0.033
H22	0.884	0.361	-2.457	0.006	-0.006	-0.007
H23	0.402	-1.710	-3.724	-0.005	0.003	0.008
H24	-2.811	-2.595	-1.035	-0.009	-0.010	0.000
H25	-2.309	-0.536	0.241	0.007	0.002	-0.005
H26	0.661	0.675	3.650	0.001	0.003	0.009
H27	-0.219	-0.865	3.538	-0.001	0.003	-0.001
H28	1.390	-0.701	2.799	0.012	-0.004	0.007